Computed bonds broken and formed (gas phase, 298.15 K, bond dissociation enthalpies in kJ/mol, ±2 kJ/mol)

CC(=O)OCCCCC[N+](=O)[O-] + hydrogen sulfide (S) -> O=[N+]([O-])CCCCS + methyl acetate (COC(C)=O): ΔH 25.4 kJ/mol
  broken: C-C in CC(=O)OCCCCC[N+](=O)[O-] 374.3, S-H in hydrogen sulfide (S) 380.5
  formed: C-S in O=[N+]([O-])CCCCS 313.7, C-H in methyl acetate (COC(C)=O) 415.7